**Geometry and vibrations, calculated (gas phase, Å, at the energy minimum)**

**NC(=O)[P@@H]CC1CC1, C5H10NOP**

18
NC(=O)[P@@H]CC1CC1 C5H10NOP
H 0.5679 1.0707 -0.5358
H 0.6402 1.8531 2.4490
C -0.9836 1.4916 0.9767
C 0.3427 2.0458 1.4286
C 0.2951 0.8734 0.4915
H -1.5686 2.0751 0.2829
O 1.5912 -1.1177 -1.7900
H -1.3207 -2.1720 -2.4035
H -1.4096 -1.3655 -0.0051
C 0.4638 -1.5263 -1.5847
H -0.0861 -1.7288 -3.5359
H -1.5607 0.9333 1.7006
N -0.4122 -1.7925 -2.5877
H 0.4514 -0.5861 2.0558
C 0.6869 -0.4888 0.9932
H 1.7607 -0.6520 0.8850
P -0.1138 -1.9143 0.1433
H 0.6554 3.0010 1.0361

Vibrational wavenumbers, cm⁻¹: 38, 54, 93, 133, 150, 227, 306, 345, 402, 422, 505, 639, 660, 678, 742, 786, 824, 848, 854, 904, 958, 1007, 1047, 1074, 1087, 1115, 1150, 1203, 1226, 1255, 1272, 1304, 1408, 1450, 1474, 1517, 1620, 1724, 2393, 3039, 3092, 3137, 3146, 3176, 3225, 3240, 3592, 3738
Zero-point energy: 384 kJ/mol
Entropy at 298.15 K (vibrations below 60 cm^-1 counted as 60): 408.9 J/(mol K)
Rotational constants (GHz): 2.980, 0.984, 0.929

**NC(=O)[P@@H]CC=O, C3H6NO2P**

13
NC(=O)[P@@H]CC=O C3H6NO2P
H -1.4646 2.0493 -0.7416
C 0.3684 1.1993 -1.4279
P -1.2897 -0.0952 0.3794
C 0.3243 -0.7239 1.0820
H -1.2696 -0.8964 -0.7858
O 1.1568 0.0470 1.5197
O 0.1357 1.3494 -2.6041
C -0.6322 1.4713 -0.3464
H 1.2714 -2.4507 1.5976
H -0.2349 -2.6892 0.7733
H -0.1652 1.9939 0.4893
N 0.4571 -2.0699 1.1488
H 1.3425 0.8152 -1.0843

Vibrational wavenumbers, cm⁻¹: 35, 63, 101, 144, 176, 274, 347, 418, 477, 496, 635, 654, 683, 777, 842, 910, 1012, 1056, 1091, 1197, 1225, 1311, 1411, 1437, 1624, 1728, 1766, 2400, 2966, 3069, 3143, 3593, 3738
Zero-point energy: 244 kJ/mol
Entropy at 298.15 K (vibrations below 60 cm^-1 counted as 60): 389.3 J/(mol K)
Rotational constants (GHz): 3.625, 1.340, 1.225

**NCC[P@@H]C(=O)O, C3H8NO2P**

15
NCC[P@@H]C(=O)O C3H8NO2P
H 1.7845 1.0955 0.2393
C 0.3482 0.2736 1.4653
C -0.9217 -0.0997 0.7096
H 0.2502 1.2781 1.8794
H 2.3277 -0.1797 1.0787
H -2.4244 0.5341 -1.1583
C -0.4050 -0.3512 -2.1241
H 0.4870 -0.4111 2.3004
H -1.7942 0.1421 1.3185
H 1.0690 -0.6635 -0.9329
O 0.7297 -0.9803 -1.8070
P -1.0879 0.8586 -0.8740
O -0.9460 -0.5040 -3.1863
H -0.9426 -1.1712 0.5113
N 1.5255 0.1785 0.5801

Vibrational wavenumbers, cm⁻¹: 82, 86, 186, 194, 253, 285, 354, 434, 467, 610, 664, 754, 758, 822, 882, 921, 936, 982, 1008, 1106, 1147, 1195, 1218, 1304, 1367, 1408, 1462, 1480, 1507, 1657, 1788, 2463, 3045, 3051, 3098, 3111, 3235, 3513, 3597
Zero-point energy: 314 kJ/mol
Entropy at 298.15 K (vibrations below 60 cm^-1 counted as 60): 372.2 J/(mol K)
Rotational constants (GHz): 3.537, 1.560, 1.210

**NCC[P@@H]CCl, C3H9ClNP**

15
NCC[P@@H]CCl C3H9ClNP
H 2.4564 0.3915 0.8709
H 1.3610 1.1177 -1.3861
Cl 0.9658 -2.3425 0.9502
H -1.5429 -0.9953 -0.6633
H -0.5449 -0.7891 1.8551
H -0.9517 1.8598 -0.8638
C -0.7549 0.8258 -1.1498
N -1.6620 -0.0288 -0.3835
H 0.9039 -0.5576 -1.1074
P 1.0914 0.7435 0.9592
H 0.9801 -0.8550 2.7680
C 0.6864 0.4727 -0.8199
H -0.9007 0.7517 -2.2331
H -2.6246 0.2142 -0.5732
C 0.5366 -0.8086 1.7767

Vibrational wavenumbers, cm⁻¹: 49, 101, 184, 186, 254, 288, 324, 452, 622, 659, 711, 763, 794, 858, 891, 945, 959, 1037, 1084, 1124, 1182, 1244, 1259, 1305, 1341, 1426, 1440, 1461, 1522, 1659, 2408, 2991, 3043, 3070, 3092, 3097, 3172, 3493, 3585
Zero-point energy: 323 kJ/mol
Entropy at 298.15 K (vibrations below 60 cm^-1 counted as 60): 372.8 J/(mol K)
Rotational constants (GHz): 2.910, 1.510, 1.213